## Conformers of OC[C@@H](F)[C@@H]1CCC[C@@H]2SCC[C@H]12, computed (gas phase, atoms numbered as in the SMILES, hydrogens last, ±0.4 kJ/mol)

conformer,shape,energy above the lowest (kJ/mol)
1,H14-O1-C2-C3 -54°; O1-C2-C3-F4 59°; C2-C3-C5-C6 -175°; C3 on C5 equatorial; S10 on C9 equatorial; C12 on C13 axial,0.0
2,H14-O1-C2-C3 60°; O1-C2-C3-F4 -66°; C2-C3-C5-C6 -178°; C3 on C5 equatorial; S10 on C9 equatorial; C12 on C13 axial,0.1
3,H14-O1-C2-C3 -57°; O1-C2-C3-F4 60°; C2-C3-C5-C6 -71°; C3 on C5 equatorial; S10 on C9 equatorial; C12 on C13 axial,3.3
4,H14-O1-C2-C3 163°; O1-C2-C3-F4 -75°; C2-C3-C5-C6 -179°; C3 on C5 equatorial; S10 on C9 equatorial; C12 on C13 axial,7.9
5,H14-O1-C2-C3 -172°; O1-C2-C3-F4 178°; C2-C3-C5-C6 -68°; C3 on C5 equatorial; S10 on C9 equatorial; C12 on C13 axial,9.0